Conformers (computed, gas phase, atoms numbered as in the SMILES, hydrogens last, from a machine-learned potential, ±0.4 kJ/mol)

CN[C@H]1Sc2nnc3c(c21)[C@H](/C=N\O)CC3:

conformer	shape	relative energy (kJ/mol)
1	C1-N2-C3-S4 70°; C9-C11-C12-N13 166°; C12-N13-O14-H24 -178°	0.00
2	C1-N2-C3-S4 67°; C9-C11-C12-N13 86°; C12-N13-O14-H24 178°	1.21
3	C1-N2-C3-S4 -48°; C9-C11-C12-N13 166°; C12-N13-O14-H24 -178°	5.29
4	C1-N2-C3-S4 66°; C9-C11-C12-N13 -61°; C12-N13-O14-H24 179°	5.75
5	C1-N2-C3-S4 -50°; C9-C11-C12-N13 -61°; C12-N13-O14-H24 180°	6.16

CN[C@H]1Sc2nnc3c(c21)[C@@H](/C=N/O)CC3:

conformer	shape	relative energy (kJ/mol)
1	C1-N2-C3-S4 68°; C9-C11-C12-N13 -124°; C12-N13-O14-H24 -180°	0.00
2	C1-N2-C3-S4 69°; C9-C11-C12-N13 8°; C12-N13-O14-H24 -178°	0.99
3	C1-N2-C3-S4 -51°; C9-C11-C12-N13 -124°; C12-N13-O14-H24 -180°	2.12
4	C1-N2-C3-S4 -49°; C9-C11-C12-N13 9°; C12-N13-O14-H24 -178°	3.54

CN[C@H]1c2c(OC)ccc(F)c2S[C@H](OC(F)(F)F)[C@H]1Cl:

conformer	shape	relative energy (kJ/mol)
1	C1-N2-C3-C4 62°; C4-C5-O6-C7 179°; S13-C14-O15-C16 93°; C14-O15-C16-F17 -177°	0.00
2	C1-N2-C3-C4 -17°; C4-C5-O6-C7 -179°; S13-C14-O15-C16 97°; C14-O15-C16-F17 -57°	12.12
3	C1-N2-C3-C4 63°; C4-C5-O6-C7 179°; S13-C14-O15-C16 -82°; C14-O15-C16-F17 38°	15.63

CN[C@H]1c2c(cc(C(C)=O)c(C=O)c2OC)[C@@H]1F:

conformer	shape	relative energy (kJ/mol)
1	C1-N2-C3-C4 -171°; C6-C7-C8-C9 103°; C7-C11-C12-O13 -3°; C11-C14-O15-C16 166°	0.00
2	C1-N2-C3-C4 -171°; C6-C7-C8-C9 -105°; C7-C11-C12-O13 2°; C11-C14-O15-C16 165°	0.84
3	C1-N2-C3-C4 -52°; C6-C7-C8-C9 107°; C7-C11-C12-O13 -5°; C11-C14-O15-C16 165°	3.61
4	C1-N2-C3-C4 180°; C6-C7-C8-C9 103°; C7-C11-C12-O13 -4°; C11-C14-O15-C16 160°	14.68

CN[C@H]1c2c[nH]nc2N([Si](C)(C)C)[C@H]1C:

conformer	shape	relative energy (kJ/mol)
1	C1-N2-C3-C4 68°; C8-N9-Si10-C11 -51°	0.00
2	C1-N2-C3-C4 166°; C8-N9-Si10-C11 -172°	4.67
3	C1-N2-C3-C4 -51°; C8-N9-Si10-C11 -110°	8.29
4	C1-N2-C3-C4 164°; C8-N9-Si10-C11 48°	9.07

CN[C@H]1c2c[nH]nc2N([Si](C)(C)C)[C@@H]1C:

conformer	shape	relative energy (kJ/mol)
1	C1-N2-C3-C4 66°; C8-N9-Si10-C11 52°	0.00
2	C1-N2-C3-C4 -178°; C8-N9-Si10-C11 169°	3.46
3	C1-N2-C3-C4 -60°; C8-N9-Si10-C11 -74°	4.63
4	C1-N2-C3-C4 -179°; C8-N9-Si10-C11 -170°	5.93